Acidities, calculated (isolated molecules, 298.15 K, ±0.03 eV):

**CC(=O)NC(B(O)O)C(=O)O**

| ion formed | atom | deprotonation enthalpy (eV) |
| --- | --- | --- |
| CC(=O)NC(B(O)O)C(=O)[O-] | O | 13.808 |
| CC(=O)[N-]C(B(O)O)C(=O)O | N | 14.213 |
| CC(=O)N[C-](B(O)O)C(=O)O | C | 14.543 |
| CC(=O)NC(B([O-])O)C(=O)O | O | 14.936 |
| [CH2-]C(=O)NC(B(O)O)C(=O)O | C | 15.855 |

**C(=CC1CCNC1)NCC1CCCCN1**

| ion formed | atom | deprotonation enthalpy (eV) |
| --- | --- | --- |
| C(=CC1CCNC1)[N-]CC1CCCCN1 | N | 15.745 |
| C(=CC1CCNC1)NCC1CCCC[N-]1 | N | 16.275 |
| C(=CC1CC[N-]C1)NCC1CCCCN1 | N | 16.709 |

**CCOC1CCCC(NCC[Si](C)(CC=O)c2coc(C)n2)C1**

| ion formed | atom | deprotonation enthalpy (eV) |
| --- | --- | --- |
| CCOC1CCCC(NCC[Si](C)([CH-]C=O)c2coc(C)n2)C1 | C | 15.112 |

**Cc1cc(Cc2ccccc2)[nH]n1**

| ion formed | atom | deprotonation enthalpy (eV) |
| --- | --- | --- |
| Cc1cc(Cc2ccccc2)[n-]n1 | N | 15.250 |